Vibrations of c1nc(OC[C@H]2CC[C@H]3O[C@H]4CCC[C@H]4C[C@H]23)c[nH]1, C15H22N2O2, computed (gas phase, harmonic):

Harmonic vibrations (cm^-1): 28, 37, 53, 63, 78, 108, 124, 170, 201, 230, 270, 300, 314, 352, 364, 412, 431, 476, 502, 517, 532, 594, 612, 624, 652, 669, 677, 688, 700, 734, 791, 813, 817, 843, 868, 883, 893, 913, 921, 935, 944, 958, 988, 996, 1003, 1017, 1035, 1051, 1060, 1074, 1082, 1103, 1120, 1134, 1141, 1151, 1157, 1181, 1192, 1197, 1224, 1234, 1241, 1251, 1265, 1275, 1284, 1292, 1300, 1305, 1318, 1321, 1329, 1333, 1343, 1346, 1359, 1362, 1364, 1367, 1383, 1390, 1412, 1421, 1431, 1484, 1491, 1493, 1494, 1496, 1503, 1514, 1516, 1526, 1618, 2928, 2994, 3003, 3007, 3031, 3036, 3051, 3052, 3057, 3064, 3066, 3067, 3078, 3088, 3104, 3108, 3120, 3121, 3122, 3266, 3300, 3684
Zero-point energy: 226.5 kcal/mol
Entropy at 298.15 K (vibrations below 60 cm^-1 counted as 60): 536.6 J/(mol K)
Rotational constants (GHz): 0.522, 0.351, 0.251